## Calculated reaction enthalpies from bond strengths (gas phase, 298.15 K, bond dissociation enthalpies in kJ/mol, from a machine-learned potential, ±2 kJ/mol)

CCc1ccccc1CO + Br → CC(Br)c1ccccc1CO + [H][H]
Broken: C-H in CCc1ccccc1CO 365.5, Br-H in Br 364.7
Formed: C-Br in CC(Br)c1ccccc1CO 245.8, H-H in [H][H] 435.4
ΔH = 730.2 - 681.2 = 49.0 kJ/mol

CCc1ccccc1F + Cl → CCc1cccc(Cl)c1F + [H][H]
Broken: C-H in CCc1ccccc1F 481.1, Cl-H in Cl 431.1
Formed: C-Cl in CCc1cccc(Cl)c1F 404.5, H-H in [H][H] 435.4
ΔH = 912.2 - 839.9 = 72.3 kJ/mol